## Proton affinities (computed, gas phase, 298.15 K, ±0.6 kcal/mol)

### COC(=O)c1ccc2ccc(C(C)C)nc2c1

| ion formed | atom | proton affinity (kcal/mol) |
| --- | --- | --- |
| COC(=O)c1ccc2ccc(C(C)C)[nH+]c2c1 | N | 231.4 |
| COC(=[OH+])c1ccc2ccc(C(C)C)nc2c1 | O | 206.1 |

### COC(=O)c1ccc2ccc(C(N)=O)cc2n1

| ion formed | atom | proton affinity (kcal/mol) |
| --- | --- | --- |
| COC(=O)c1ccc2ccc(C(N)=O)cc2[nH+]1 | N | 227.7 |
| COC(=O)c1ccc2ccc(C(N)=[OH+])cc2n1 | O | 212.3 |
| COC(=[OH+])c1ccc2ccc(C(N)=O)cc2n1 | O | 212.1 |

### COC(=O)c1ccc2ccc(C)cc2n1

| ion formed | atom | proton affinity (kcal/mol) |
| --- | --- | --- |
| COC(=O)c1ccc2ccc(C)cc2[nH+]1 | N | 232.9 |
| COC(=[OH+])c1ccc2ccc(C)cc2n1 | O | 216.3 |

### COC(=O)c1ccc2ccc(C)nc2c1

| ion formed | atom | proton affinity (kcal/mol) |
| --- | --- | --- |
| COC(=O)c1ccc2ccc(C)[nH+]c2c1 | N | 229.6 |
| COC(=[OH+])c1ccc2ccc(C)nc2c1 | O | 205.9 |

### COC(=O)c1ccc2ccc(C3CC3)nc2c1

| ion formed | atom | proton affinity (kcal/mol) |
| --- | --- | --- |
| COC(=O)c1ccc2ccc(C3CC3)[nH+]c2c1 | N | 230.3 |
| COC(=[OH+])c1ccc2ccc(C3CC3)nc2c1 | O | 206.0 |
| C[OH+]C(=O)c1ccc2ccc(C3CC3)nc2c1 | O | 185.8 |

### COC(=O)c1ccc2ccc(C=O)nc2c1

| ion formed | atom | proton affinity (kcal/mol) |
| --- | --- | --- |
| COC(=O)c1ccc2ccc(C=O)[nH+]c2c1 | N | 221.3 |
| COC(=O)c1ccc2ccc(C=[OH+])nc2c1 | O | 202.5 |
| COC(=[OH+])c1ccc2ccc(C=O)nc2c1 | O | 200.0 |
| C[OH+]C(=O)c1ccc2ccc(C=O)nc2c1 | O | 178.1 |